**Vibrations, calculated (isolated molecules, harmonic)**

**C=C/C=C\c1ccc(F)cc1, C10H9F**

Frequencies (harmonic, cm-1): 46, 80, 124, 184, 232, 290, 345, 404, 422, 443, 474, 518, 637, 653, 692, 729, 774, 801, 833, 848, 868, 927, 942, 964, 979, 987, 1034, 1038, 1112, 1138, 1178, 1219, 1264, 1269, 1318, 1321, 1332, 1402, 1437, 1478, 1550, 1626, 1642, 1658, 1689, 3145, 3147, 3166, 3179, 3186, 3199, 3216, 3218, 3243
Zero-point energy: 99.5 kcal/mol
Entropy at 298.15 K (vibrations below 60 cm^-1 counted as 60): 405.8 J/(mol K)
Rotational constants (GHz): 2.831, 0.547, 0.479

**C=C/C=C/c1ccc(OC)cc1, C11H12O**

Frequencies (harmonic, cm-1): 31, 84, 91, 117, 148, 221, 228, 273, 280, 340, 389, 425, 469, 509, 523, 579, 649, 653, 735, 777, 819, 839, 864, 878, 913, 947, 963, 968, 977, 1028, 1031, 1082, 1129, 1183, 1184, 1196, 1214, 1243, 1277, 1301, 1316, 1330, 1341, 1354, 1448, 1464, 1480, 1507, 1518, 1553, 1620, 1647, 1662, 1688, 3022, 3090, 3136, 3145, 3151, 3158, 3159, 3174, 3188, 3207, 3220, 3244
Zero-point energy: 124.9 kcal/mol
Entropy at 298.15 K (vibrations below 60 cm^-1 counted as 60): 441.6 J/(mol K)
Rotational constants (GHz): 4.269, 0.340, 0.316